Bond dissociation enthalpies, calculated (gas phase, 298.15 K, ±0.03 eV):

**COCC1CC=CCC1**

bond: radicals formed | bond dissociation enthalpy (eV)
C-O: [CH3] + [O]CC1CC=CCC1 | 3.620
C-O: C[O] + [CH2]C1CC=CCC1 | 3.735
C-C: [CH2]OC + [CH]1CC=CCC1 | 3.733
C-H: [CH2]OCC1CC=CCC1 + [H] | 4.168
C-H: CO[CH]C1CC=CCC1 + [H] | 4.130
C-H: COC[C]1CC=CCC1 + [H] | 4.259
C-H: COCC1[CH]C=CCC1 + [H] | 3.656
C-H: COCC1C[C]=CCC1 + [H] | 4.743
C-H: COCC1CC=[C]CC1 + [H] | 4.748
C-H: COCC1C[CH]C=CC1 + [H] | 3.644
C-H: COCC1[CH]CC=CC1 + [H] | 4.297

**COc1ccc(C2C=CCCC2CC#N)cc1**

C-O: [CH3] + N#CCC1CCC=CC1c1ccc([O])cc1 | 2.803
C-O: C[O] + N#CCC1CCC=CC1c1cc[c]cc1 | 4.424
C-C: COc1cc[c]cc1 + N#CCC1[CH]C=CCC1 | 3.882
C-C: COc1ccc(C2[CH]CCC=C2)cc1 + [CH2]C#N | 3.693
C-C: [CH2]C1CCC=CC1c1ccc(OC)cc1 + [C]#N | 5.332
C-H: [CH2]Oc1ccc(C2C=CCCC2CC#N)cc1 + [H] | 4.236
C-H: COc1[c]cc(C2C=CCCC2CC#N)cc1 + [H] | 4.881
C-H: COc1c[c]c(C2C=CCCC2CC#N)cc1 + [H] | 4.885
C-H: COc1ccc([C]2C=CCCC2CC#N)cc1 + [H] | 3.549
C-H: COc1ccc(C2[C]=CCCC2CC#N)cc1 + [H] | 4.784
C-H: COc1ccc(C2C=[C]CCC2CC#N)cc1 + [H] | 4.753
C-H: COc1ccc(C2C=C[CH]CC2CC#N)cc1 + [H] | 3.637
C-H: COc1ccc(C2C=CC[CH]C2CC#N)cc1 + [H] | 4.307
C-H: COc1ccc(C2C=CCC[C]2CC#N)cc1 + [H] | 4.276
C-H: COc1ccc(C2C=CCCC2[CH]C#N)cc1 + [H] | 4.074

**COc1ccc(C2C=CCCC2[N+](=O)[O-])cc1**

C-O: [CH3] + [O]c1ccc(C2C=CCCC2[N+](=O)[O-])cc1 | 2.829
C-O: C[O] + O=[N+]([O-])C1CCC=CC1c1cc[c]cc1 | 4.431
C-C: COc1cc[c]cc1 + O=[N+]([O-])C1[CH]C=CCC1 | 3.898
C-H: [CH2]Oc1ccc(C2C=CCCC2[N+](=O)[O-])cc1 + [H] | 4.242
C-H: COc1[c]cc(C2C=CCCC2[N+](=O)[O-])cc1 + [H] | 4.887
C-H: COc1c[c]c(C2C=CCCC2[N+](=O)[O-])cc1 + [H] | 4.883
C-H: COc1ccc([C]2C=CCCC2[N+](=O)[O-])cc1 + [H] | 3.401
C-H: COc1ccc(C2[C]=CCCC2[N+](=O)[O-])cc1 + [H] | 4.802
C-H: COc1ccc(C2C=[C]CCC2[N+](=O)[O-])cc1 + [H] | 4.777
C-H: COc1ccc(C2C=C[CH]CC2[N+](=O)[O-])cc1 + [H] | 3.676
C-H: COc1ccc(C2C=CC[CH]C2[N+](=O)[O-])cc1 + [H] | 4.362
C-H: COc1ccc(C2C=CCC[C]2[N+](=O)[O-])cc1 + [H] | 4.091
C-N: COc1ccc(C2[CH]CCC=C2)cc1 + O=[N+][O-] | 2.770

**COc1ccc(C2CCC=CC2C(C)=O)cc1**

C-O: [CH3] + CC(=O)C1C=CCCC1c1ccc([O])cc1 | 2.793
C-O: C[O] + CC(=O)C1C=CCCC1c1cc[c]cc1 | 4.422
C-C: COc1cc[c]cc1 + CC(=O)C1[CH]CCC=C1 | 4.471
C-C: COc1ccc(C2[CH]C=CCC2)cc1 + C[C]=O | 2.916
C-C: COc1ccc(C2CCC=CC2[C]=O)cc1 + [CH3] | 3.669
C-H: [CH2]Oc1ccc(C2CCC=CC2C(C)=O)cc1 + [H] | 4.232
C-H: COc1[c]cc(C2CCC=CC2C(C)=O)cc1 + [H] | 4.879
C-H: COc1c[c]c(C2CCC=CC2C(C)=O)cc1 + [H] | 4.840
C-H: COc1ccc([C]2CCC=CC2C(C)=O)cc1 + [H] | 3.817
C-H: COc1ccc(C2[CH]CC=CC2C(C)=O)cc1 + [H] | 4.271
C-H: COc1ccc(C2C[CH]C=CC2C(C)=O)cc1 + [H] | 3.637
C-H: COc1ccc(C2CC[C]=CC2C(C)=O)cc1 + [H] | 4.754
C-H: COc1ccc(C2CCC=[C]C2C(C)=O)cc1 + [H] | 4.745
C-H: COc1ccc(C2CCC=C[C]2C(C)=O)cc1 + [H] | 3.345
C-H: [CH2]C(=O)C1C=CCCC1c1ccc(OC)cc1 + [H] | 4.163

**COc1ccc(C2CCC=CC2C2CCC2)cc1**

C-O: [CH3] + [O]c1ccc(C2CCC=CC2C2CCC2)cc1 | 2.749
C-O: C[O] + [c]1ccc(C2CCC=CC2C2CCC2)cc1 | 4.410
C-C: COc1cc[c]cc1 + [CH]1CCC=CC1C1CCC1 | 4.479
C-C: COc1ccc(C2[CH]C=CCC2)cc1 + [CH]1CCC1 | 3.262
C-H: [CH2]Oc1ccc(C2CCC=CC2C2CCC2)cc1 + [H] | 4.223
C-H: COc1[c]cc(C2CCC=CC2C2CCC2)cc1 + [H] | 4.871
C-H: COc1c[c]c(C2CCC=CC2C2CCC2)cc1 + [H] | 4.848
C-H: COc1ccc([C]2CCC=CC2C2CCC2)cc1 + [H] | 3.846
C-H: COc1ccc(C2[CH]CC=CC2C2CCC2)cc1 + [H] | 4.285
C-H: COc1ccc(C2C[CH]C=CC2C2CCC2)cc1 + [H] | 3.633
C-H: COc1ccc(C2CC[C]=CC2C2CCC2)cc1 + [H] | 4.737
C-H: COc1ccc(C2CCC=[C]C2C2CCC2)cc1 + [H] | 4.731
C-H: COc1ccc(C2CCC=C[C]2C2CCC2)cc1 + [H] | 3.568
C-H: COc1ccc(C2CCC=CC2[C]2CCC2)cc1 + [H] | 4.295
C-H: COc1ccc(C2CCC=CC2C2[CH]CC2)cc1 + [H] | 4.349
C-H: COc1ccc(C2CCC=CC2C2C[CH]C2)cc1 + [H] | 4.353

**COc1ccc(C2CCC=CC2CC(=O)O)cc1**

C-O: [CH3] + [O]c1ccc(C2CCC=CC2CC(=O)O)cc1 | 2.777
C-O: C[O] + O=C(O)CC1C=CCCC1c1cc[c]cc1 | 4.412
C-C: COc1cc[c]cc1 + O=C(O)CC1[CH]CCC=C1 | 4.498
C-C: COc1ccc(C2[CH]C=CCC2)cc1 + [CH2]C(=O)O | 3.070
C-C: [CH2]C1C=CCCC1c1ccc(OC)cc1 + O=[C]O | 4.071
C-O: COc1ccc(C2CCC=CC2C[C]=O)cc1 + [OH] | 4.742
C-H: [CH2]Oc1ccc(C2CCC=CC2CC(=O)O)cc1 + [H] | 4.226
C-H: COc1[c]cc(C2CCC=CC2CC(=O)O)cc1 + [H] | 4.871
C-H: COc1c[c]c(C2CCC=CC2CC(=O)O)cc1 + [H] | 4.867
C-H: COc1ccc([C]2CCC=CC2CC(=O)O)cc1 + [H] | 3.842
C-H: COc1ccc(C2[CH]CC=CC2CC(=O)O)cc1 + [H] | 4.291
C-H: COc1ccc(C2C[CH]C=CC2CC(=O)O)cc1 + [H] | 3.644
C-H: COc1ccc(C2CC[C]=CC2CC(=O)O)cc1 + [H] | 4.746
C-H: COc1ccc(C2CCC=[C]C2CC(=O)O)cc1 + [H] | 4.761
C-H: COc1ccc(C2CCC=C[C]2CC(=O)O)cc1 + [H] | 3.584
C-H: COc1ccc(C2CCC=CC2[CH]C(=O)O)cc1 + [H] | 4.121
O-H: COc1ccc(C2CCC=CC2CC([O])=O)cc1 + [H] | 4.739

**COc1ccc(C2CCC=CC2[SiH3])cc1**

C-O: [CH3] + [O]c1ccc(C2CCC=CC2[SiH3])cc1 | 2.774
C-O: C[O] + [SiH3]C1C=CCCC1c1cc[c]cc1 | 4.417
C-C: COc1cc[c]cc1 + [SiH3]C1[CH]CCC=C1 | 4.347
C-Si: COc1ccc(C2[CH]C=CCC2)cc1 + [SiH3] | 2.984
C-H: [CH2]Oc1ccc(C2CCC=CC2[SiH3])cc1 + [H] | 4.227
C-H: COc1[c]cc(C2CCC=CC2[SiH3])cc1 + [H] | 4.877
C-H: COc1c[c]c(C2CCC=CC2[SiH3])cc1 + [H] | 4.852
C-H: COc1ccc([C]2CCC=CC2[SiH3])cc1 + [H] | 3.710
C-H: COc1ccc(C2[CH]CC=CC2[SiH3])cc1 + [H] | 4.280
C-H: COc1ccc(C2C[CH]C=CC2[SiH3])cc1 + [H] | 3.637
C-H: COc1ccc(C2CC[C]=CC2[SiH3])cc1 + [H] | 4.748
C-H: COc1ccc(C2CCC=[C]C2[SiH3])cc1 + [H] | 4.701
C-H: COc1ccc(C2CCC=C[C]2[SiH3])cc1 + [H] | 3.526
Si-H: COc1ccc(C2CCC=CC2[SiH2])cc1 + [H] | 3.997

**CP(C)C1CC=CCC1**

C-P: [CH3] + C[P]C1CC=CCC1 | 3.235
C-P: C[P]C + [CH]1CC=CCC1 | 3.089
C-H: [CH2]P(C)C1CC=CCC1 + [H] | 4.219
C-H: CP(C)[C]1CC=CCC1 + [H] | 4.085
C-H: CP(C)C1[CH]C=CCC1 + [H] | 3.629
C-H: CP(C)C1C[C]=CCC1 + [H] | 4.736
C-H: CP(C)C1CC=[C]CC1 + [H] | 4.746
C-H: CP(C)C1C[CH]C=CC1 + [H] | 3.647
C-H: CP(C)C1[CH]CC=CC1 + [H] | 4.294